# Conformers, calculated (gas phase, atoms numbered as in the SMILES, hydrogens last, ±0.4 kJ/mol)

## COC(=S)CN

| conformer | shape | energy above the lowest (kJ/mol) |
| --- | --- | --- |
| 1 | C1-O2-C3-S4 -1°; O2-C3-C5-N6 -45°; C3-C5-N6-H12 55° | 0.00 |
| 2 | C1-O2-C3-S4 2°; O2-C3-C5-N6 -157°; C3-C5-N6-H12 -43° | 0.95 |
| 3 | C1-O2-C3-S4 2°; O2-C3-C5-N6 47°; C3-C5-N6-H12 -65° | 5.18 |
| 4 | C1-O2-C3-S4 180°; O2-C3-C5-N6 178°; C3-C5-N6-H12 -58° | 27.24 |

## C#Cc1cc(F)c(S)cc1C(C)C

| conformer | shape | energy above the lowest (kJ/mol) |
| --- | --- | --- |
| 1 | C5-C7-S8-H16 0°; C9-C10-C11-C12 -96° | 0.00 |
| 2 | C5-C7-S8-H16 1°; C9-C10-C11-C12 -63° | 0.97 |
| 3 | C5-C7-S8-H16 -1°; C9-C10-C11-C12 -72° | 0.99 |
| 4 | C5-C7-S8-H16 0°; C9-C10-C11-C12 117° | 5.24 |

## c1cncc(OCC2CCCCCCC2)c1

| conformer | shape | energy above the lowest (kJ/mol) |
| --- | --- | --- |
| 1 | C4-C5-O6-C7 -180°; C5-O6-C7-C8 179°; O6-C7-C8-C9 -61° | 0.00 |
| 2 | C4-C5-O6-C7 1°; C5-O6-C7-C8 178°; O6-C7-C8-C9 65° | 1.65 |
| 3 | C4-C5-O6-C7 0°; C5-O6-C7-C8 -178°; O6-C7-C8-C9 -172° | 1.70 |
| 4 | C4-C5-O6-C7 3°; C5-O6-C7-C8 79°; O6-C7-C8-C9 -174° | 2.38 |
| 5 | C4-C5-O6-C7 0°; C5-O6-C7-C8 -179°; O6-C7-C8-C9 65° | 3.38 |

## C1CC[C@@H]2CC(CN[C@@H]3CNCS3)C[C@H]2C1

| conformer | shape | energy above the lowest (kJ/mol) |
| --- | --- | --- |
| 1 | C5-C6-C7-N8 56°; C6-C7-N8-C9 -171°; C7-N8-C9-C10 -178°; C5 on C4 equatorial; C14 on C15 equatorial | 0.00 |
| 2 | C5-C6-C7-N8 170°; C6-C7-N8-C9 160°; C7-N8-C9-C10 68°; C5 on C4 equatorial; C14 on C15 equatorial | 0.89 |
| 3 | C5-C6-C7-N8 177°; C6-C7-N8-C9 166°; C7-N8-C9-C10 70°; C5 on C4 equatorial; C14 on C15 equatorial | 2.40 |
| 4 | C5-C6-C7-N8 57°; C6-C7-N8-C9 178°; C7-N8-C9-C10 -76°; C5 on C4 equatorial; C14 on C15 equatorial | 7.91 |
| 5 | C5-C6-C7-N8 -65°; C6-C7-N8-C9 -171°; C7-N8-C9-C10 -63°; C5 on C4 equatorial; C14 on C15 equatorial | 10.13 |

## C1CC[C@@H]2CC(CN[C@H]3CNCS3)C[C@H]2C1

| conformer | shape | energy above the lowest (kJ/mol) |
| --- | --- | --- |
| 1 | C5-C6-C7-N8 -67°; C6-C7-N8-C9 179°; C7-N8-C9-C10 89°; C5 on C4 equatorial; C14 on C15 equatorial | 0.00 |
| 2 | C5-C6-C7-N8 178°; C6-C7-N8-C9 -74°; C7-N8-C9-C10 179°; C5 on C4 equatorial; C14 on C15 equatorial | 0.68 |
| 3 | C5-C6-C7-N8 62°; C6-C7-N8-C9 -170°; C7-N8-C9-C10 -60°; C5 on C4 equatorial; C14 on C15 equatorial | 1.46 |
| 4 | C5-C6-C7-N8 -62°; C6-C7-N8-C9 179°; C7-N8-C9-C10 179°; C5 on C4 equatorial; C14 on C15 equatorial | 3.43 |
| 5 | C5-C6-C7-N8 -60°; C6-C7-N8-C9 -169°; C7-N8-C9-C10 -59°; C5 on C4 equatorial; C14 on C15 equatorial | 4.61 |

## CN(C)[C@@H](Sc1ccoc1)c1nnccc1N

| conformer | shape | energy above the lowest (kJ/mol) |
| --- | --- | --- |
| 1 | C1-N2-C4-S5 64°; N2-C4-S5-C6 -177°; C4-S5-C6-C7 79°; N2-C4-C11-N12 134°; C15-C16-N17-H30 -164°; hydrogen bond N17-H···N2 2.12 Å | 0.00 |
| 2 | C1-N2-C4-S5 -177°; N2-C4-S5-C6 -109°; C4-S5-C6-C7 -62°; N2-C4-C11-N12 129°; C15-C16-N17-H30 -157°; hydrogen bond N17-H···N2 2.11 Å | 0.57 |
| 3 | C1-N2-C4-S5 53°; N2-C4-S5-C6 66°; C4-S5-C6-C7 -86°; N2-C4-C11-N12 143°; C15-C16-N17-H30 -169°; hydrogen bond N17-H···N2 2.07 Å | 1.92 |
| 4 | C1-N2-C4-S5 67°; N2-C4-S5-C6 -147°; C4-S5-C6-C7 156°; N2-C4-C11-N12 131°; C15-C16-N17-H30 -161°; hydrogen bond N17-H···N2 2.11 Å | 2.03 |
| 5 | C1-N2-C4-S5 66°; N2-C4-S5-C6 -141°; C4-S5-C6-C7 120°; N2-C4-C11-N12 133°; C15-C16-N17-H30 -161°; hydrogen bond N17-H···N2 2.09 Å | 3.06 |